Relaxed molecules: calculated positions (Å); atoms in the order of the SMILES, hydrogens last

COC[SiH2]NC(C)=O

atom x y z
C1 -1.804 -1.679 1.919
O2 -0.584 -1.050 1.598
C3 0.008 -1.619 0.442
Si4 1.553 -0.645 0.033
N5 1.180 1.022 -0.338
C6 0.393 1.308 -1.420
C7 0.044 2.756 -1.642
O8 0.000 0.410 -2.145
H9 -2.190 -1.203 2.816
H10 -2.527 -1.566 1.107
H11 -1.657 -2.745 2.111
H12 0.263 -2.675 0.616
H13 -0.682 -1.589 -0.409
H14 2.262 -1.281 -1.088
H15 2.431 -0.562 1.215
H16 1.447 1.787 0.258
H17 -0.618 3.098 -0.847
H18 -0.461 2.856 -2.597
H19 0.938 3.377 -1.628

Angles: C1–O2–C3 112°, O2–C3–Si4 108°, C3–Si4–N5 112°, Si4–N5–C6 119°, N5–C6–C7 117°, N5–C6–O8 120°, C7–C6–O8 123°

O=C(O)/C=N\C[C@H]1CO1

atom x y z
O1 1.984 0.136 2.734
C2 1.475 -0.178 1.692
O3 1.974 0.198 0.514
C4 0.236 -1.052 1.704
N5 -0.889 -0.839 1.154
C6 -1.064 0.336 0.313
C7 -0.989 -0.102 -1.121
C8 -0.297 0.710 -2.118
O9 0.336 -0.458 -1.561
H10 1.441 -0.148 -0.233
H11 0.333 -1.926 2.341
H12 -0.331 1.126 0.496
H13 -2.058 0.738 0.507
H14 -1.745 -0.804 -1.449
H15 -0.553 0.615 -3.163
H16 0.147 1.649 -1.813

Angles: O1–C2–O3 122°, O1–C2–C4 119°, O3–C2–C4 118°, C2–C4–N5 129°, C4–N5–C6 119°, N5–C6–C7 108°, C6–C7–C8 121°, C6–C7–O9 114°, C8–C7–O9 60°, C7–C8–O9 60°, C7–O9–C8 61°

CSC[C@H](C)OC(=O)Cc1cccs1

atom x y z
C1 -1.756 -2.890 1.736
S2 -1.837 -3.038 -0.058
C3 -0.973 -1.520 -0.503
C4 -1.866 -0.289 -0.418
C5 -2.833 -0.178 -1.569
O6 -1.020 0.886 -0.477
C7 -0.411 1.228 0.669
O8 -0.606 0.694 1.732
C9 0.587 2.337 0.430
C10 1.890 1.765 -0.045
C11 3.052 1.652 0.666
C12 4.098 1.033 -0.074
C13 3.705 0.685 -1.333
S14 2.070 1.103 -1.624
H15 -2.233 -1.976 2.082
H16 -0.721 -2.908 2.070
H17 -2.283 -3.747 2.148
H18 -0.609 -1.642 -1.522
H19 -0.112 -1.409 0.156
H20 -2.386 -0.276 0.538
H21 -3.467 0.700 -1.457
H22 -2.288 -0.096 -2.510
H23 -3.462 -1.065 -1.602
H24 0.180 3.036 -0.299
H25 0.751 2.851 1.373
H26 3.150 2.001 1.682
H27 5.091 0.857 0.311
H28 4.286 0.207 -2.103

Angles: C1–S2–C3 99°, S2–C3–C4 113°, C3–C4–C5 113°, C3–C4–O6 108°, C5–C4–O6 106°, C4–O6–C7 116°, O6–C7–O8 125°, O6–C7–C9 111°, O8–C7–C9 125°, C7–C9–C10 110°, C9–C10–C11 127°, C9–C10–S14 122°, C11–C10–S14 111°, C10–C11–C12 113°, C11–C12–C13 112°, C12–C13–S14 112°, C10–S14–C13 92°